Heats of reaction, calculated (gas phase, 298.15 K, ±3 kJ/mol)

| reaction | type | heat of reaction (kJ/mol) | ΔG (kJ/mol) |
| --- | --- | --- | --- |
| Fc1nc(C2CC2)cs1 + hydrogen ([H][H]) → CCCc1csc(F)n1 | opening of the three-membered ring with hydrogen | -155 | -122 |
| Fc1nc(C2CC2)cs1 + nitric acid (O[N+](=O)[O-]) → O=[N+]([O-])c1sc(F)nc1C1CC1 + water (O) | nitration of the aromatic ring with nitric acid | -112 | -105 |
| Fc1nc(C2CC2)cs1 + chlorine (ClCl) → Fc1nc(C2(Cl)CC2)cs1 + hydrogen chloride (Cl) | chlorination of a saturated carbon | -127 | -123 |
| Fc1nc(C2CC2)cs1 + chlorine (ClCl) → Fc1nc(C2CC2Cl)cs1 + hydrogen chloride (Cl) | chlorination of a saturated carbon | -125 | -122 |